Tautomers, computed (gas phase, 298.15 K, machine-learned potential, ±0.5 kcal/mol)

tautomer A	tautomer B	ΔH (A to B) (kcal/mol)	ΔG (A to B) (kcal/mol)
Nc1cccc(NC(=O)CS)c1	Nc1cccc(N=C(O)CS)c1	12.2	12.4
Nc1cccc(NC(=O)CS)c1	Nc1cccc(NC(O)C=S)c1	28.5	28.6
Nc1cccc(NC(=O)CS)c1	Nc1cccc(NC(O)=CS)c1	21.3	21.4